Computed torsional profiles (isolated molecules, the rest relaxed at each angle, atoms numbered as in the SMILES, hydrogens last, ±0.4 kJ/mol)

COC1CCCCC1

C1-O2-C3-C4 angle (degrees)	torsional energy (kJ/mol)
-120	5.7
-60	0.8
0	20.1
60	0.8
120	5.7
180	1.1

C=Cc1cccc(S)c1

C1-C2-C3-C4 angle (degrees)	torsional energy (kJ/mol)
-120	8.0
-60	8.4
0	0.0
60	8.4
120	8.0
180	0.1

C[S@@](=O)Cc1ccc(F)cc1

C1-S2-C4-C5 angle (degrees)	torsional energy (kJ/mol)
-120	21.3
-60	0.0
0	16.8
60	2.3
120	16.9
180	3.1

Nc1ccc([C@@H]2CC=CC(=O)C2)cc1

C4-C5-C6-C7 angle (degrees)	torsional energy (kJ/mol)
-120	0.0
-60	3.3
0	4.8
60	0.3
120	3.6
180	4.9